**Conformers (calculated, gas phase, atoms numbered as in the SMILES, hydrogens last, ±0.4 kJ/mol)**

**O=C(CCc1ccccc1)SCB(O)O**

conformer: shape | ΔE (kJ/mol)
1: O1-C2-C3-C4 -68°; C2-C3-C4-C5 179°; C3-C4-C5-C6 85°; O1-C2-S11-C12 4°; C2-S11-C12-B13 -75°; hydrogen bond O14-H···O1 1.89 Å | 0.00
2: O1-C2-C3-C4 127°; C2-C3-C4-C5 -52°; C3-C4-C5-C6 126°; O1-C2-S11-C12 -1°; C2-S11-C12-B13 -59° | 4.05
3: O1-C2-C3-C4 56°; C2-C3-C4-C5 63°; C3-C4-C5-C6 83°; O1-C2-S11-C12 2°; C2-S11-C12-B13 115° | 18.26
4: O1-C2-C3-C4 56°; C2-C3-C4-C5 63°; C3-C4-C5-C6 82°; O1-C2-S11-C12 -3°; C2-S11-C12-B13 40° | 18.39
5: O1-C2-C3-C4 52°; C2-C3-C4-C5 66°; C3-C4-C5-C6 85°; O1-C2-S11-C12 2°; C2-S11-C12-B13 -174° | 28.97

**CCc1ccc(CO)cn1**

1: C1-C2-C3-C4 -111°; C5-C6-C7-O8 46°; C6-C7-O8-H20 58° | 0.00
2: C1-C2-C3-C4 -111°; C5-C6-C7-O8 9°; C6-C7-O8-H20 -178° | 3.76

**O=C(CO)CCC(=O)c1ccc(C(F)(F)F)cc1**

1: O1-C2-C3-O4 5°; C2-C3-O4-H21 -7°; O1-C2-C5-C6 35°; C2-C5-C6-C7 65°; C5-C6-C7-O8 0°; hydrogen bond O4-H···O1 2.04 Å | 0.00
2: O1-C2-C3-O4 2°; C2-C3-O4-H21 -2°; O1-C2-C5-C6 5°; C2-C5-C6-C7 -177°; C5-C6-C7-O8 1°; hydrogen bond O4-H···O1 2.03 Å | 5.32
3: O1-C2-C3-O4 0°; C2-C3-O4-H21 0°; O1-C2-C5-C6 1°; C2-C5-C6-C7 -179°; C5-C6-C7-O8 -1°; hydrogen bond O4-H···O1 2.02 Å | 5.33
4: O1-C2-C3-O4 4°; C2-C3-O4-H21 -5°; O1-C2-C5-C6 7°; C2-C5-C6-C7 66°; C5-C6-C7-O8 34°; hydrogen bond O4-H···O1 2.04 Å | 6.14

**C=C(C)[C@@](N)(C#N)CN(C)C**

1: C1-C2-C4-N5 -138°; C2-C4-N5-H17 70°; C2-C4-C8-N9 174°; C4-C8-N9-C10 102° | 0.00
2: C1-C2-C4-N5 -115°; C2-C4-N5-H17 -178°; C2-C4-C8-N9 -44°; C4-C8-N9-C10 -70° | 5.75
3: C1-C2-C4-N5 126°; C2-C4-N5-H17 68°; C2-C4-C8-N9 175°; C4-C8-N9-C10 100° | 6.80
4: C1-C2-C4-N5 27°; C2-C4-N5-H17 56°; C2-C4-C8-N9 -63°; C4-C8-N9-C10 125° | 8.87
5: C1-C2-C4-N5 -5°; C2-C4-N5-H17 -171°; C2-C4-C8-N9 176°; C4-C8-N9-C10 -135° | 12.09

**CC(C)CNC[N+](=O)[O-]**

1: C1-C2-C4-N5 175°; C2-C4-N5-C6 -175°; C4-N5-C6-N7 -65°; N5-C6-N7-O8 155° | 0.00
2: C1-C2-C4-N5 -177°; C2-C4-N5-C6 74°; C4-N5-C6-N7 65°; N5-C6-N7-O8 28° | 2.48
3: C1-C2-C4-N5 -63°; C2-C4-N5-C6 -74°; C4-N5-C6-N7 75°; N5-C6-N7-O8 -143° | 4.18
4: C1-C2-C4-N5 -60°; C2-C4-N5-C6 107°; C4-N5-C6-N7 66°; N5-C6-N7-O8 20° | 5.40
5: C1-C2-C4-N5 85°; C2-C4-N5-C6 -68°; C4-N5-C6-N7 83°; N5-C6-N7-O8 21° | 13.69

**O=CC[C@@H](F)c1ccncc1**

1: O1-C2-C3-C4 -8°; C2-C3-C4-F5 161°; C3-C4-C6-C7 -91° | 0.00
2: O1-C2-C3-C4 17°; C2-C3-C4-F5 71°; C3-C4-C6-C7 -97° | 2.00
3: O1-C2-C3-C4 139°; C2-C3-C4-F5 -59°; C3-C4-C6-C7 66° | 6.58
4: O1-C2-C3-C4 -138°; C2-C3-C4-F5 -68°; C3-C4-C6-C7 60° | 6.69
5: O1-C2-C3-C4 125°; C2-C3-C4-F5 168°; C3-C4-C6-C7 -89° | 8.87